## Reaction enthalpies from bond strengths (calculated, gas phase, 298.15 K, bond dissociation enthalpies in kJ/mol, ±3 kJ/mol)

N#Cc1ccc(-c2ccccc2)nc1 + ClCl (chlorine) -> N#Cc1ccc(-c2ccccc2)nc1Cl + Cl (hydrogen chloride)
Broken: C-H in N#Cc1ccc(-c2ccccc2)nc1 452.7, Cl-Cl in ClCl (chlorine) 242.0
Formed: C-Cl in N#Cc1ccc(-c2ccccc2)nc1Cl 385.2, H-Cl in Cl (hydrogen chloride) 431.1
ΔH = 694.7 - 816.3 = -121.6 kJ/mol